Conformers of CC(=O)CC[C@H](F)Oc1ccccc1 (computed, isolated molecules, atoms numbered as in the SMILES, hydrogens last, ±0.1 kcal/mol)

conformer,shape,relative energy (kcal/mol)
1,C1-C2-C4-C5 -173°; C2-C4-C5-C6 66°; C4-C5-C6-F7 178°; C5-C6-O8-C9 -164°; C6-O8-C9-C10 -19°,0.00
2,C1-C2-C4-C5 -177°; C2-C4-C5-C6 67°; C4-C5-C6-F7 178°; C5-C6-O8-C9 -165°; C6-O8-C9-C10 164°,0.02
3,C1-C2-C4-C5 176°; C2-C4-C5-C6 -67°; C4-C5-C6-F7 -53°; C5-C6-O8-C9 -164°; C6-O8-C9-C10 165°,0.19
4,C1-C2-C4-C5 178°; C2-C4-C5-C6 -178°; C4-C5-C6-F7 62°; C5-C6-O8-C9 -164°; C6-O8-C9-C10 -19°,0.50
5,C1-C2-C4-C5 -139°; C2-C4-C5-C6 80°; C4-C5-C6-F7 70°; C5-C6-O8-C9 -162°; C6-O8-C9-C10 -24°,0.63